# Reaction enthalpies from bond strengths (calculated, gas phase, 298.15 K, bond dissociation enthalpies in kcal/mol, from a machine-learned potential, ±0.5 kcal/mol)

CC(O)C(=O)OCC=O + hydrogen fluoride, F -> O=CCF + lactic acid, CC(O)C(=O)O; broken C-O in CC(O)C(=O)OCC=O 82.3, F-H in hydrogen fluoride, F 136.3; formed C-F in O=CCF 102.3, O-H in lactic acid, CC(O)C(=O)O 111.6; ΔH 218.6 - 213.9 = 4.7 kcal/mol

COC(=O)C1CC(C(=O)O)OC1=O + methane, C -> COC(=O)C1CC(C)OC1=O + formic acid, O=CO; broken C-C in COC(=O)C1CC(C(=O)O)OC1=O 87.8, C-H in methane, C 104.7; formed C-C in COC(=O)C1CC(C)OC1=O 90.6, C-H in formic acid, O=CO 98.4; ΔH 192.5 - 189.0 = 3.5 kcal/mol